Computed enthalpies of isomers of C7H14F2N2O (isolated molecules, 298.15 K, from a machine-learned potential, ±0.01 eV)

| isomer | enthalpy above the lowest of these (eV) |
| --- | --- |
| C[C@H](O[C@H]1CNCN1C)C(F)F | 0.000 |
| C[C@H](O[C@@H]1CNCN1C)C(F)F | 0.040 |